## Enthalpies of homolysis (calculated, gas phase, 298.15 K, machine-learned potential, ±0.02 eV)

### O=[N+]([O-])C1CCCC1CO

| bond | radicals formed | enthalpy of homolysis (eV) |
| --- | --- | --- |
| C-C | O=[N+]([O-])C1[CH]CCC1 + [CH2]O | 3.696 |
| C-O | [CH2]C1CCCC1[N+](=O)[O-] + [OH] (hydroxyl radical) | 4.170 |
| C-H | O=[N+]([O-])[C]1CCCC1CO + [H] (hydrogen atom) | 4.046 |
| C-H | O=[N+]([O-])C1[CH]CCC1CO + [H] (hydrogen atom) | 4.209 |
| C-H | O=[N+]([O-])C1C[CH]CC1CO + [H] (hydrogen atom) | 4.217 |
| C-H | O=[N+]([O-])C1CC[CH]C1CO + [H] (hydrogen atom) | 4.225 |
| C-H | O=[N+]([O-])C1CCC[C]1CO + [H] (hydrogen atom) | 4.120 |
| C-H | O=[N+]([O-])C1CCCC1[CH]O + [H] (hydrogen atom) | 4.155 |
| O-H | [O]CC1CCCC1[N+](=O)[O-] + [H] (hydrogen atom) | 4.599 |
| C-N | O=[N+][O-] + OCC1[CH]CCC1 | 2.709 |

### CNC(=O)C(N)N

| bond | radicals formed | enthalpy of homolysis (eV) |
| --- | --- | --- |
| C-N | [CH3] (methyl radical) + [NH]C(=O)C(N)N | 4.262 |
| C-N | C[NH] + NC(N)[C]=O | 4.329 |
| C-C | CN[C]=O + N[CH]N | 3.621 |
| C-N | CNC(=O)[CH]N + [NH2] (amino radical) | 3.233 |
| C-H | [CH2]NC(=O)C(N)N + [H] (hydrogen atom) | 4.041 |
| N-H | C[N]C(=O)C(N)N + [H] (hydrogen atom) | 4.780 |
| C-H | CNC(=O)[C](N)N + [H] (hydrogen atom) | 3.571 |
| N-H | CNC(=O)C([NH])N + [H] (hydrogen atom) | 4.357 |

### CC(C)(N)CC(=O)O

| bond | radicals formed | enthalpy of homolysis (eV) |
| --- | --- | --- |
| C-C | [CH3] (methyl radical) + C[C](N)CC(=O)O | 3.599 |
| C-N | C[C](C)CC(=O)O + [NH2] (amino radical) | 3.792 |
| C-C | C[C](C)N + [CH2]C(=O)O | 3.480 |
| C-C | [CH2]C(C)(C)N + O=[C]O | 4.106 |
| C-O | CC(C)(N)C[C]=O + [OH] (hydroxyl radical) | 4.793 |
| C-H | [CH2]C(C)(N)CC(=O)O + [H] (hydrogen atom) | 4.445 |
| N-H | CC(C)([NH])CC(=O)O + [H] (hydrogen atom) | 4.444 |
| C-H | CC(C)(N)[CH]C(=O)O + [H] (hydrogen atom) | 4.189 |
| O-H | CC(C)(N)CC([O])=O + [H] (hydrogen atom) | 4.815 |

### CSc1cnc(C#N)cn1

| bond | radicals formed | enthalpy of homolysis (eV) |
| --- | --- | --- |
| C-S | [CH3] (methyl radical) + N#Cc1cnc([S])cn1 | 3.291 |
| C-S | C[S] + N#Cc1cn[c]cn1 | 3.742 |
| C-C | CSc1cn[c]cn1 + [C]#N | 5.510 |
| C-H | [CH2]Sc1cnc(C#N)cn1 + [H] (hydrogen atom) | 4.131 |
| C-H | CSc1[c]nc(C#N)cn1 + [H] (hydrogen atom) | 4.673 |
| C-H | CSc1cnc(C#N)[c]n1 + [H] (hydrogen atom) | 4.727 |

### C#CC=CP

| bond | radicals formed | enthalpy of homolysis (eV) |
| --- | --- | --- |
| C-C | [C]#C + [CH]=CP | 5.939 |
| C-P | [CH]=CC#C + [PH2] | 3.658 |
| C-H | [C]#CC=CP + [H] (hydrogen atom) | 5.617 |
| C-H | C#C[C]=CP + [H] (hydrogen atom) | 4.350 |
| C-H | C#CC=[C]P + [H] (hydrogen atom) | 4.562 |
| P-H | C#CC=C[PH] + [H] (hydrogen atom) | 3.261 |

### COC(=O)n1ccc(=O)cc1

| bond | radicals formed | enthalpy of homolysis (eV) |
| --- | --- | --- |
| C-O | [CH3] (methyl radical) + [O]C(=O)n1ccc(=O)cc1 | 3.892 |
| C-O | C[O] (methoxy radical) + O=[C]n1ccc(=O)cc1 | 4.406 |
| C-N | CO[C]=O + O=C1C=C[N]C=C1 | 3.693 |
| C-H | [CH2]OC(=O)n1ccc(=O)cc1 + [H] (hydrogen atom) | 4.362 |
| C-H | COC(=O)n1[c]cc(=O)cc1 + [H] (hydrogen atom) | 4.892 |
| C-H | COC(=O)n1c[c]c(=O)cc1 + [H] (hydrogen atom) | 5.029 |

### COc1cc(C(N)=O)on1

| bond | radicals formed | enthalpy of homolysis (eV) |
| --- | --- | --- |
| C-O | [CH3] (methyl radical) + NC(=O)c1cc([O])no1 | 3.159 |
| C-O | C[O] (methoxy radical) + NC(=O)c1c[c]no1 | 4.713 |
| C-C | COc1c[c]on1 + N[C]=O | 4.636 |
| C-N | COc1cc([C]=O)on1 + [NH2] (amino radical) | 4.468 |
| C-H | [CH2]Oc1cc(C(N)=O)on1 + [H] (hydrogen atom) | 4.332 |
| C-H | COc1[c]c(C(N)=O)on1 + [H] (hydrogen atom) | 5.360 |
| N-H | COc1cc(C([NH])=O)on1 + [H] (hydrogen atom) | 4.999 |

### COCCSCC1CO1

| bond | radicals formed | enthalpy of homolysis (eV) |
| --- | --- | --- |
| C-O | [CH3] (methyl radical) + [O]CCSCC1CO1 | 3.598 |
| C-O | C[O] (methoxy radical) + [CH2]CSCC1CO1 | 3.631 |
| C-C | [CH2]OC + [CH2]SCC1CO1 | 3.429 |
| C-S | [CH2]COC + [S]CC1CO1 | 3.228 |
| C-S | COCC[S] + [CH2]C1CO1 | 3.083 |
| C-C | [CH2]SCCOC + [CH]1CO1 | 3.832 |
| C-H | [CH2]OCCSCC1CO1 + [H] (hydrogen atom) | 4.135 |
| C-H | CO[CH]CSCC1CO1 + [H] (hydrogen atom) | 4.096 |
| C-H | COC[CH]SCC1CO1 + [H] (hydrogen atom) | 4.055 |
| C-H | COCCS[CH]C1CO1 + [H] (hydrogen atom) | 3.962 |
| C-H | COCCSC[C]1CO1 + [H] (hydrogen atom) | 4.521 |
| C-H | COCCSCC1[CH]O1 + [H] (hydrogen atom) | 4.489 |